Calculated conformers (gas phase, atoms numbered as in the SMILES, hydrogens last, machine-learned potential, ±0.4 kJ/mol)

C=C[C@H](CCO)S/C=C\[N+](=O)[O-]:

| conformer | shape | relative energy (kJ/mol) |
| --- | --- | --- |
| 1 | C1-C2-C3-C4 9°; C2-C3-C4-C5 176°; C3-C4-C5-O6 -54°; C4-C5-O6-H21 -71°; C2-C3-S7-C8 -147° | 0.0 |
| 2 | C1-C2-C3-C4 9°; C2-C3-C4-C5 169°; C3-C4-C5-O6 -58°; C4-C5-O6-H21 -73°; C2-C3-S7-C8 59° | 1.2 |
| 3 | C1-C2-C3-C4 -117°; C2-C3-C4-C5 178°; C3-C4-C5-O6 -54°; C4-C5-O6-H21 -72°; C2-C3-S7-C8 -152° | 1.6 |
| 4 | C1-C2-C3-C4 -126°; C2-C3-C4-C5 63°; C3-C4-C5-O6 178°; C4-C5-O6-H21 176°; C2-C3-S7-C8 -60° | 1.7 |
| 5 | C1-C2-C3-C4 8°; C2-C3-C4-C5 173°; C3-C4-C5-O6 -178°; C4-C5-O6-H21 66°; C2-C3-S7-C8 60° | 5.6 |

C=C[C@H](CCl)S/C=C\Br:

| conformer | shape | relative energy (kJ/mol) |
| --- | --- | --- |
| 1 | C1-C2-C3-C4 9°; C2-C3-C4-Cl5 67°; C2-C3-S6-C7 58°; C3-S6-C7-C8 166° | 0.0 |
| 2 | C1-C2-C3-C4 -122°; C2-C3-C4-Cl5 -61°; C2-C3-S6-C7 -67°; C3-S6-C7-C8 -171° | 2.5 |
| 3 | C1-C2-C3-C4 7°; C2-C3-C4-Cl5 70°; C2-C3-S6-C7 -159°; C3-S6-C7-C8 -170° | 2.6 |
| 4 | C1-C2-C3-C4 3°; C2-C3-C4-Cl5 -69°; C2-C3-S6-C7 48°; C3-S6-C7-C8 176° | 6.6 |
| 5 | C1-C2-C3-C4 11°; C2-C3-C4-Cl5 172°; C2-C3-S6-C7 -145°; C3-S6-C7-C8 -178° | 7.4 |

C=C[C@H](CCl)S/C=C/C#CC:

| conformer | shape | relative energy (kJ/mol) |
| --- | --- | --- |
| 1 | C1-C2-C3-C4 10°; C2-C3-C4-Cl5 67°; C2-C3-S6-C7 61°; C3-S6-C7-C8 146° | 0.0 |
| 2 | C1-C2-C3-C4 -130°; C2-C3-C4-Cl5 65°; C2-C3-S6-C7 -63°; C3-S6-C7-C8 -146° | 1.1 |
| 3 | C1-C2-C3-C4 -126°; C2-C3-C4-Cl5 67°; C2-C3-S6-C7 -172°; C3-S6-C7-C8 -145° | 1.4 |
| 4 | C1-C2-C3-C4 -126°; C2-C3-C4-Cl5 67°; C2-C3-S6-C7 -173°; C3-S6-C7-C8 -144° | 1.5 |
| 5 | C1-C2-C3-C4 -121°; C2-C3-C4-Cl5 175°; C2-C3-S6-C7 -61°; C3-S6-C7-C8 179° | 5.7 |

C=C[C@H](CCl)S/C=C\C#CC:

| conformer | shape | relative energy (kJ/mol) |
| --- | --- | --- |
| 1 | C1-C2-C3-C4 8°; C2-C3-C4-Cl5 67°; C2-C3-S6-C7 59°; C3-S6-C7-C8 168° | 0.0 |
| 2 | C1-C2-C3-C4 -125°; C2-C3-C4-Cl5 65°; C2-C3-S6-C7 -62°; C3-S6-C7-C8 -176° | 0.2 |
| 3 | C1-C2-C3-C4 7°; C2-C3-C4-Cl5 70°; C2-C3-S6-C7 -159°; C3-S6-C7-C8 -168° | 1.9 |
| 4 | C1-C2-C3-C4 -121°; C2-C3-C4-Cl5 -62°; C2-C3-S6-C7 -68°; C3-S6-C7-C8 -175° | 2.8 |
| 5 | C1-C2-C3-C4 10°; C2-C3-C4-Cl5 170°; C2-C3-S6-C7 60°; C3-S6-C7-C8 170° | 5.0 |

C=C[C@H](CCl)S/C=C/C#N:

| conformer | shape | relative energy (kJ/mol) |
| --- | --- | --- |
| 1 | C1-C2-C3-C4 10°; C2-C3-C4-Cl5 67°; C2-C3-S6-C7 59°; C3-S6-C7-C8 160° | 0.0 |
| 2 | C1-C2-C3-C4 -128°; C2-C3-C4-Cl5 66°; C2-C3-S6-C7 -61°; C3-S6-C7-C8 -165° | 0.2 |
| 3 | C1-C2-C3-C4 -121°; C2-C3-C4-Cl5 177°; C2-C3-S6-C7 -57°; C3-S6-C7-C8 -178° | 1.6 |
| 4 | C1-C2-C3-C4 -126°; C2-C3-C4-Cl5 67°; C2-C3-S6-C7 -171°; C3-S6-C7-C8 -162° | 2.8 |
| 5 | C1-C2-C3-C4 7°; C2-C3-C4-Cl5 70°; C2-C3-S6-C7 -161°; C3-S6-C7-C8 -163° | 3.6 |

C=C[C@H](CCl)S/C=C\C#N:

| conformer | shape | relative energy (kJ/mol) |
| --- | --- | --- |
| 1 | C1-C2-C3-C4 -127°; C2-C3-C4-Cl5 65°; C2-C3-S6-C7 -61°; C3-S6-C7-C8 -171° | 0.0 |
| 2 | C1-C2-C3-C4 8°; C2-C3-C4-Cl5 68°; C2-C3-S6-C7 58°; C3-S6-C7-C8 167° | 0.3 |
| 3 | C1-C2-C3-C4 -120°; C2-C3-C4-Cl5 176°; C2-C3-S6-C7 -59°; C3-S6-C7-C8 179° | 2.5 |
| 4 | C1-C2-C3-C4 -123°; C2-C3-C4-Cl5 68°; C2-C3-S6-C7 -168°; C3-S6-C7-C8 -169° | 3.0 |
| 5 | C1-C2-C3-C4 3°; C2-C3-C4-Cl5 -69°; C2-C3-S6-C7 49°; C3-S6-C7-C8 175° | 4.7 |